# Electron affinities of radicals (calculated, gas phase, 298.15 K, ±2 kJ/mol)

radical: anion; electron affinity (kJ/mol)
C=Cc1nc(C[NH])c[nH]1: C=Cc1nc(C[NH-])c[nH]1; 82
C=Cc1nc(C[O])c[nH]1: C=Cc1nc(C[O-])c[nH]1; 190
C=CC1=NC(Cc2ccccc2)=C[N]1: C=Cc1nc(Cc2ccccc2)c[n-]1; 245
C=CC1=NC(CN)=C[N]1: C=Cc1nc(CN)c[n-]1; 247
C=CC1=NC(CO)=C[N]1: C=Cc1nc(CO)c[n-]1; 257
C=CC1=NC(C=O)=C[N]1: C=Cc1nc(C=O)c[n-]1; 308